Calculated positions (Å), relaxed molecules. Atoms in no particular order

atom x y z
H1 -2.213 1.464 -0.275
H2 1.827 -1.014 -0.099
H3 1.951 -1.277 1.655
Br4 -0.647 -1.801 -1.558
H5 -0.596 0.653 -2.064
O6 0.280 -0.297 1.086
C7 -0.733 0.062 -1.173
C8 1.656 -0.572 0.884
C9 -1.675 0.543 -0.107
H10 -2.205 -0.223 0.439
C11 -0.204 0.582 0.138
H12 0.311 1.538 0.097
H13 2.251 0.340 0.980

Bonds of each atom but hydrogen, with their lengths:
Br4: C7 1.904
O6: C8 1.418, C11 1.380
C7: Br4 1.904, H5 1.078, C9 1.502, C11 1.506
C8: H2 1.091, H3 1.086, O6 1.418, H13 1.093
C9: H1 1.080, C7 1.502, H10 1.080, C11 1.492
C11: O6 1.380, C7 1.506, C9 1.492, H12 1.087

SMILES: CO[C@@H]1C[C@@H]1Br

Atoms in the order of the SMILES: C8, O6, C11, C9, C7, Br4


atom x y z
C1 0.555 0.256 -0.995
C2 0.850 -1.121 2.328
H3 1.196 0.559 -1.812
H4 1.857 -1.237 -0.352
H5 -1.777 2.196 -5.046
C6 -1.144 1.691 -3.084
H7 -0.118 -2.275 0.827
H8 0.141 -1.452 3.094
H9 -2.559 0.963 0.363
H10 -1.895 -0.818 1.849
H11 -0.521 2.073 -0.717
H12 -1.802 0.458 -4.680
H13 2.005 0.664 1.929
H14 2.819 -1.749 1.660
H15 -3.055 1.494 -4.016
C16 -2.005 1.454 -4.290
H17 0.426 0.987 2.641
C18 1.275 0.305 2.654
H19 1.757 -3.085 2.111
O20 -0.237 2.481 -3.021
O21 -1.512 0.888 -2.070
C22 -0.726 1.009 -0.848
H23 1.732 0.349 3.642
C24 -1.591 0.492 0.250
C25 0.913 -0.735 -0.178
C26 2.047 -2.064 2.361
C27 0.093 -1.209 0.981
H28 2.495 -2.076 3.355
C29 -1.220 -0.497 1.062

Bonds of each atom but hydrogen, with their lengths:
C1: H3 1.082, C22 1.493, C25 1.333
C2: H8 1.095, C18 1.523, C26 1.524, C27 1.548
C6: C16 1.501, O20 1.204, O21 1.345
C16: H5 1.084, C6 1.501, H12 1.089, H15 1.086
C18: C2 1.523, H13 1.090, H17 1.089, H23 1.089
O20: C6 1.204
O21: C6 1.345, C22 1.458
C22: C1 1.493, H11 1.091, O21 1.458, C24 1.490
C24: H9 1.082, C22 1.490, C29 1.332
C25: C1 1.333, H4 1.083, C27 1.497
C26: C2 1.524, H14 1.089, H19 1.090, H28 1.090
C27: C2 1.548, H7 1.098, C25 1.497, C29 1.496
C29: H10 1.085, C24 1.332, C27 1.496

Double bonds: C1=C25, C6=O20, C24=C29

C27 [C@H]: H7, C2, C25 anticlockwise seen from C29

SMILES: CC(=O)O[C@H]1C=C[C@H](C(C)C)C=C1

Atoms in the order of the SMILES: C16, C6, O20, O21, C22, C24, C29, C27, C2, C18, C26, C25, C1